## Geometry of Br[C@H]1CC[C@@H](Cc2ccccc2)C1, C12H15Br, calculated (isolated molecules, Å, at the energy minimum)

Rotational constants (GHz): 1.208, 0.305, 0.265

28
Br[C@H]1CC[C@@H](Cc2ccccc2)C1 C12H15Br
H -2.139 3.509 1.317
H 1.456 -1.150 -2.361
H 0.271 -3.196 -2.930
C 0.166 -2.814 -1.918
C -1.266 2.892 1.479
C 1.243 -1.806 -1.517
H -1.516 -0.422 -0.288
C 0.934 0.514 -0.515
H 1.858 0.698 2.032
C -0.739 2.148 0.427
H -1.142 -1.978 0.430
C 0.457 2.051 2.928
C -0.670 2.845 2.733
C -0.888 -1.303 -0.391
H 1.039 -1.313 0.590
C -1.131 -2.058 -1.689
H 0.522 0.860 -1.464
H 2.177 -2.286 -1.230
C 0.387 1.347 0.610
H -1.075 3.424 3.551
C 0.626 -0.980 -0.364
C 0.978 1.310 1.875
H 2.019 0.639 -0.569
H -2.023 -2.676 -1.687
H -1.204 2.191 -0.550
Br -1.438 -0.797 -3.170
H 0.168 -3.664 -1.229
H 0.931 2.014 3.899